# Calculated electron affinities of radicals (gas phase, 298.15 K, machine-learned potential, ±0.02 eV)

{"radical": "COC1CCC([N]O)C1", "anion": "COC1CCC([N-]O)C1", "electron_affinity_ev": 0.455}
{"radical": "COC1CCC(N[O])C1", "anion": "COC1CCC(N[O-])C1", "electron_affinity_ev": 0.532}
{"radical": "COC1CCC([N]O)C1C(C)(C)C", "anion": "COC1CCC([N-]O)C1C(C)(C)C", "electron_affinity_ev": 0.570}
{"radical": "COC1CCC(N[O])C1C(C)(C)C", "anion": "COC1CCC(N[O-])C1C(C)(C)C", "electron_affinity_ev": 0.741}
{"radical": "COC1CCC1(C=NO)N[O]", "anion": "COC1CCC1(C=NO)N[O-]", "electron_affinity_ev": 0.791}
{"radical": "COC1CCC1(C=NO)[N]O", "anion": "COC1CCC1(C=NO)[N-]O", "electron_affinity_ev": 0.952}
{"radical": "COC1CCC1(C=N[O])NO", "anion": "COC1CCC1(C=N[O-])NO", "electron_affinity_ev": 2.002}
{"radical": "COC1CCC([S])CC1O", "anion": "COC1CCC([S-])CC1O", "electron_affinity_ev": 2.243}
{"radical": "COC1CCC1([S])NO", "anion": "COC1CCC1([S-])NO", "electron_affinity_ev": 2.591}